# Conformers, calculated (gas phase, atoms numbered as in the SMILES, hydrogens last, machine-learned potential, ±0.1 kcal/mol)

## COC(=O)[C@@H]1C[C@H]1/C=C/CCl

conformer  shape                                                                     ΔE (kcal/mol)
1          C1-O2-C3-O4 0°; O2-C3-C5-C6 -150°; C6-C7-C8-C9 -20°; C8-C9-C10-Cl11 118°  0.00
2          C1-O2-C3-O4 0°; O2-C3-C5-C6 -146°; C6-C7-C8-C9 93°; C8-C9-C10-Cl11 117°   0.03
3          C1-O2-C3-O4 0°; O2-C3-C5-C6 -150°; C6-C7-C8-C9 -23°; C8-C9-C10-Cl11 0°    0.70
4          C1-O2-C3-O4 0°; O2-C3-C5-C6 -148°; C6-C7-C8-C9 94°; C8-C9-C10-Cl11 -1°    0.98
5          C1-O2-C3-O4 0°; O2-C3-C5-C6 34°; C6-C7-C8-C9 92°; C8-C9-C10-Cl11 116°     1.26

## COC(=O)[C@@H]1C[C@H]1/C=C\CCl

conformer  shape                                                                       ΔE (kcal/mol)
1          C1-O2-C3-O4 0°; O2-C3-C5-C6 -149°; C6-C7-C8-C9 -151°; C8-C9-C10-Cl11 114°   0.00
2          C1-O2-C3-O4 0°; O2-C3-C5-C6 -148°; C6-C7-C8-C9 -48°; C8-C9-C10-Cl11 110°    0.82
3          C1-O2-C3-O4 -1°; O2-C3-C5-C6 -153°; C6-C7-C8-C9 120°; C8-C9-C10-Cl11 -111°  0.87
4          C1-O2-C3-O4 0°; O2-C3-C5-C6 -147°; C6-C7-C8-C9 -55°; C8-C9-C10-Cl11 -118°   1.92

## COC(=O)[C@@H]1C[C@@H]1/C=C/CO

conformer  shape                                                                                         ΔE (kcal/mol)
1          C1-O2-C3-O4 0°; O2-C3-C5-C6 -161°; C6-C7-C8-C9 148°; C8-C9-C10-O11 118°; C9-C10-O11-H23 -55°  0.00
2          C1-O2-C3-O4 -1°; O2-C3-C5-C6 -157°; C6-C7-C8-C9 152°; C8-C9-C10-O11 -4°; C9-C10-O11-H23 -56°  0.62
3          C1-O2-C3-O4 0°; O2-C3-C5-C6 -166°; C6-C7-C8-C9 20°; C8-C9-C10-O11 109°; C9-C10-O11-H23 -37°   0.88
4          C1-O2-C3-O4 -1°; O2-C3-C5-C6 -165°; C6-C7-C8-C9 23°; C8-C9-C10-O11 7°; C9-C10-O11-H23 62°     2.18

## COC(=O)[C@@H]1C[C@H]1/C=C\CO

conformer  shape                                                                                                                       ΔE (kcal/mol)
1          C1-O2-C3-O4 0°; O2-C3-C5-C6 -150°; C6-C7-C8-C9 -149°; C8-C9-C10-O11 121°; C9-C10-O11-H23 -55°                               0.00
2          C1-O2-C3-O4 0°; O2-C3-C5-C6 -148°; C6-C7-C8-C9 -70°; C8-C9-C10-O11 -124°; C9-C10-O11-H23 58°                                2.22
3          C1-O2-C3-O4 -3°; O2-C3-C5-C6 4°; C6-C7-C8-C9 136°; C8-C9-C10-O11 20°; C9-C10-O11-H23 -97°; hydrogen bond O11-H···O4 2.09 Å  2.78
4          C1-O2-C3-O4 2°; O2-C3-C5-C6 -155°; C6-C7-C8-C9 130°; C8-C9-C10-O11 47°; C9-C10-O11-H23 53°                                  2.83
5          C1-O2-C3-O4 0°; O2-C3-C5-C6 -147°; C6-C7-C8-C9 33°; C8-C9-C10-O11 -118°; C9-C10-O11-H23 51°                                 3.63

## COC(=O)[C@@H]1C[C@@H]1/C=C/F

conformer  shape                                                  ΔE (kcal/mol)
1          C1-O2-C3-O4 0°; O2-C3-C5-C6 -172°; C6-C7-C8-C9 15°     0.00
2          C1-O2-C3-O4 -3°; O2-C3-C5-C6 9°; C6-C7-C8-C9 26°       1.15
3          C1-O2-C3-O4 -4°; O2-C3-C5-C6 2°; C6-C7-C8-C9 -121°     1.66
4          C1-O2-C3-O4 173°; O2-C3-C5-C6 -176°; C6-C7-C8-C9 148°  6.26

## COC(=O)[C@@H]1C[C@H]1/C=C/F

conformer  shape                                                ΔE (kcal/mol)
1          C1-O2-C3-O4 0°; O2-C3-C5-C6 -148°; C6-C7-C8-C9 -29°  0.00
2          C1-O2-C3-O4 0°; O2-C3-C5-C6 -148°; C6-C7-C8-C9 100°  0.31